## Calculated tautomers (isolated molecules, 298.15 K, machine-learned potential, ±0.5 kcal/mol)

| tautomer A | tautomer B | ΔH (A to B) (kcal/mol) | ΔG (A to B) (kcal/mol) | B at equilibrium (%) |
| --- | --- | --- | --- | --- |
| O=CC1C=CC=C2CC(=O)N=C21 | O=Cc1cccc2cc(O)[nH]c12 | -29.4 | -28.3 | >99 |
| O=CC1=C2N=C(O)C=C2C=CC1 | O=Cc1cccc2cc(O)[nH]c12 | -23.0 | -22.6 | >99 |
| O=CC1C=CC=C2C=C(O)N=C21 | O=Cc1cccc2cc(O)[nH]c12 | -37.5 | -36.6 | >99 |
| O=Cc1cccc2c1N=C(O)C2 | O=Cc1cccc2cc(O)[nH]c12 | -3.5 | -3.3 | >99 |